Electron affinities of radicals (computed, gas phase, 298.15 K, ±2 kJ/mol)

radical: anion; electron affinity (kJ/mol)
[CH2]C(=O)Nc1ccncc1C: [CH2-]C(=O)Nc1ccncc1C; 214
CC(=O)[N]c1ccncc1C: CC(=O)[N-]c1ccncc1C; 298
[CH2]S(=O)(=O)C=CCSC: [CH2-]S(=O)(=O)C=CCSC; 239